Effects of one substituent (computed, gas phase, 298.15 K, ±2 kJ/mol):

Bond dissociation enthalpy

substituent,molecule,product,bond dissociation enthalpy (kJ/mol)
propynyl,CC#CCC(=O)SCN,CC#CCC(=O)[S] + [CH2]N,295
bromo,NCSC(=O)CBr,[CH2]N + O=C([S])CBr,299
4-methoxyphenyl,COc1ccc(CC(=O)SCN)cc1,COc1ccc(CC(=O)[S])cc1 + [CH2]N,299
ethyl,CCCC(=O)SCN,CCCC(=O)[S] + [CH2]N,305
4-pyridyl,NCSC(=O)Cc1ccncc1,[CH2]N + O=C([S])Cc1ccncc1,309
carboxy,NCSC(=O)CC(=O)O,[CH2]N + O=C(O)CC(=O)[S],311

substituent,molecule,product,bond dissociation enthalpy (kJ/mol)
H,C[Si](C)(C)C(=O)CC=O,C[Si](C)(C)C(=O)[CH]C=O + [H],374
amino,C[Si](C)(C)C(=O)CC(N)=O,C[Si](C)(C)C(=O)[CH]C(N)=O + [H],377
allyl,C=CCC(=O)CC(=O)[Si](C)(C)C,C=CCC(=O)[CH]C(=O)[Si](C)(C)C + [H],381
4-aminophenyl,C[Si](C)(C)C(=O)CC(=O)c1ccc(N)cc1,C[Si](C)(C)C(=O)[CH]C(=O)c1ccc(N)cc1 + [H],382
bromo,C[Si](C)(C)C(=O)CC(=O)Br,C[Si](C)(C)C(=O)[CH]C(=O)Br + [H],383
fluoro,C[Si](C)(C)C(=O)CC(=O)F,C[Si](C)(C)C(=O)[CH]C(=O)F + [H],385
methyl,CC(=O)CC(=O)[Si](C)(C)C,CC(=O)[CH]C(=O)[Si](C)(C)C + [H],385
methylsulfinyl,CS(=O)C(=O)CC(=O)[Si](C)(C)C,CS(=O)C(=O)[CH]C(=O)[Si](C)(C)C + [H],398

Imine formation with methylamine with CN

substituent,molecule,product,reaction enthalpy (kJ/mol)
H,COC(=O)C=O,CN=CC(=O)OC + O,-36
methoxycarbonyl,COC(=O)C(=O)C(=O)OC,CN=C(C(=O)OC)C(=O)OC + O,-36
dihydroxyboryl,COC(=O)C(=O)B(O)O,CN=C(B(O)O)C(=O)OC + O,-35
carboxymethyl,COC(=O)C(=O)CC(=O)O,CN=C(CC(=O)O)C(=O)OC + O,-21
4-chlorophenyl,COC(=O)C(=O)c1ccc(Cl)cc1,CN=C(C(=O)OC)c1ccc(Cl)cc1 + O,-19
dimethylphosphino,COC(=O)C(=O)P(C)C,CN=C(C(=O)OC)P(C)C + O,-18
4-methylphenyl,COC(=O)C(=O)c1ccc(C)cc1,CN=C(C(=O)OC)c1ccc(C)cc1 + O,-17
methyl,COC(=O)C(C)=O,CN=C(C)C(=O)OC + O,-14
oxiranyl,COC(=O)C(=O)C1CO1,CN=C(C(=O)OC)C1CO1 + O,-14
cyclopropyl,COC(=O)C(=O)C1CC1,CN=C(C(=O)OC)C1CC1 + O,-4